Computed proton affinities of COC(Cl)CN (gas phase, 298.15 K, machine-learned potential, ±1.8 kJ/mol)

| ion formed | atom | proton affinity (kJ/mol) |
| --- | --- | --- |
| COC(Cl)C[NH3+] | N | 916 |